Relaxed molecules: calculated positions (Å); atoms in no particular order

atom x y z
H1 -2.410 -3.332 -0.234
H2 -0.972 2.342 -2.654
H3 -0.130 0.256 2.932
H4 0.130 -3.831 -0.674
H5 -1.450 1.823 -1.028
Cl6 -0.610 0.049 -2.310
C7 -0.680 1.757 -1.789
C8 0.592 -2.056 0.569
H9 1.464 -0.071 2.202
H10 1.669 -2.045 0.512
H11 1.427 2.169 -2.043
H12 0.563 3.245 -0.920
C13 -0.121 -1.121 1.267
O14 2.245 0.855 -0.065
C15 1.157 1.381 -0.106
C16 -1.567 -2.771 0.129
C17 0.669 2.213 -1.264
C18 0.404 0.078 2.001
C19 -0.239 -3.009 -0.080
S20 -1.813 -1.394 1.114
O21 -0.567 2.175 1.321
C22 0.235 1.291 1.120

Bonds of each atom but hydrogen, with their lengths:
Cl6: C7 1.787
C7: H2 1.084, H5 1.085, Cl6 1.787, C17 1.518
C8: H10 1.079, C13 1.367, C19 1.421
C13: C8 1.367, C18 1.501, S20 1.721
O14: C15 1.209
C15: O14 1.209, C17 1.507, C22 1.537
C16: H1 1.076, C19 1.365, S20 1.711
C17: C7 1.518, H11 1.088, H12 1.093, C15 1.507
C18: H3 1.088, H9 1.089, C13 1.501, C22 1.509
C19: H4 1.079, C8 1.421, C16 1.365
S20: C13 1.721, C16 1.711
O21: C22 1.210
C22: C15 1.537, C18 1.509, O21 1.210

Double bonds: O14=C15, O21=C22
Aromatic bonds: C8:C13, C8:C19, C13:S20, C16:C19, C16:S20

SMILES: O=C(CCCl)C(=O)Cc1cccs1

Atoms in the order of the SMILES: O14, C15, C17, C7, Cl6, C22, O21, C18, C13, C8, C19, C16, S20


atom x y z
N1 -3.299 0.535 1.420
H2 4.226 1.043 0.458
H3 1.176 -2.321 -0.249
H4 2.590 -0.657 1.064
C5 -1.610 0.019 -0.240
H6 0.981 0.587 -1.273
H7 -3.719 0.063 -0.592
C8 2.391 0.037 0.254
C9 3.288 0.966 -0.070
C10 1.081 -0.116 -0.448
O11 0.368 -1.777 -2.015
C12 0.872 -1.523 -0.949
S13 -0.237 0.202 0.794
H14 -1.399 -0.259 -1.265
H15 3.103 1.671 -0.869
O16 -2.417 0.670 2.267
O17 -4.497 0.678 1.624
C18 -2.897 0.180 0.090

Bonds of each atom but hydrogen, with their lengths:
N1: O16 1.230, O17 1.224, C18 1.434
C5: S13 1.729, H14 1.083, C18 1.338
C8: H4 1.085, C9 1.331, C10 1.494
C9: H2 1.079, C8 1.331, H15 1.082
C10: H6 1.089, C8 1.494, C12 1.508, S13 1.839
O11: C12 1.206
C12: H3 1.104, C10 1.508, O11 1.206
S13: C5 1.729, C10 1.839
O16: N1 1.230
O17: N1 1.224
C18: N1 1.434, C5 1.338, H7 1.074

Double bonds: N1=O17, C5=C18, C8=C9, O11=C12

SMILES: C=C[C@@H](C=O)S/C=C\[N+](=O)[O-]

Atoms in the order of the SMILES: C9, C8, C10, C12, O11, S13, C5, C18, N1, O17, O16


atom x y z
C1 0.794 -0.079 -2.278
H2 1.793 0.486 1.850
C3 -0.713 -0.429 1.195
C4 -0.361 -1.003 -0.171
Br5 -2.549 0.284 1.171
H6 0.599 -1.520 -0.076
Si7 0.391 0.947 1.876
O8 0.970 0.822 -1.179
H9 0.645 0.400 -3.237
H10 0.223 2.180 1.097
H11 -1.117 0.617 -1.463
C12 -0.229 0.035 -1.244
H13 -0.769 -1.237 1.923
H14 1.454 -0.938 -2.271
H15 -0.022 1.171 3.273
H16 -1.111 -1.740 -0.467

Bonds of each atom but hydrogen, with their lengths:
C1: O8 1.432, H9 1.082, C12 1.459, H14 1.083
C3: C4 1.523, Br5 1.970, Si7 1.891, H13 1.089
C4: C3 1.523, H6 1.094, C12 1.499, H16 1.092
Br5: C3 1.970
Si7: H2 1.476, C3 1.891, H10 1.468, H15 1.474
O8: C1 1.432, C12 1.436
C12: C1 1.459, C4 1.499, O8 1.436, H11 1.084

SMILES: [SiH3][C@@H](Br)C[C@@H]1CO1

Atoms in the order of the SMILES: Si7, C3, Br5, C4, C12, C1, O8